**Computed tautomers (isolated molecules, 298.15 K, ±1.5 kJ/mol)**

{"tautomer_a": "NC=CCCl", "tautomer_b": "N=CCCCl", "delta_h_a_to_b_kj_per_mol": 1, "delta_g_a_to_b_kj_per_mol": -1}
{"tautomer_a": "NC=COC(F)(F)F", "tautomer_b": "N=CCOC(F)(F)F", "delta_h_a_to_b_kj_per_mol": 2, "delta_g_a_to_b_kj_per_mol": 3}
{"tautomer_a": "NC=Cc1ccco1", "tautomer_b": "N=CCc1ccco1", "delta_h_a_to_b_kj_per_mol": 19, "delta_g_a_to_b_kj_per_mol": 16}
{"tautomer_a": "NC=Cc1cccs1", "tautomer_b": "N=CCc1cccs1", "delta_h_a_to_b_kj_per_mol": 13, "delta_g_a_to_b_kj_per_mol": 12}
{"tautomer_a": "N=CC=C1C=CNC=C1", "tautomer_b": "N=CCc1ccncc1", "delta_h_a_to_b_kj_per_mol": -54, "delta_g_a_to_b_kj_per_mol": -57}
{"tautomer_a": "NC=Cc1ccncc1", "tautomer_b": "N=CCc1ccncc1", "delta_h_a_to_b_kj_per_mol": 10, "delta_g_a_to_b_kj_per_mol": 9}
{"tautomer_a": "C#CC(CC(F)F)N=O", "tautomer_b": "C#CC(CC(F)F)=NO", "delta_h_a_to_b_kj_per_mol": -78, "delta_g_a_to_b_kj_per_mol": -76}
{"tautomer_a": "C#CC(CC=C)N=O", "tautomer_b": "C#CC(CC=C)=NO", "delta_h_a_to_b_kj_per_mol": -77, "delta_g_a_to_b_kj_per_mol": -75}
{"tautomer_a": "C#CC(CF)N=O", "tautomer_b": "C#CC(CF)=NO", "delta_h_a_to_b_kj_per_mol": -72, "delta_g_a_to_b_kj_per_mol": -70}